Conformers (calculated, gas phase, atoms numbered as in the SMILES, hydrogens last, machine-learned potential, ±0.1 kcal/mol)

C[C@H](CN)c1ccc(OC(=O)[C@]2(C(F)(F)F)C[C@@H]2O)cn1:

conformer,shape,ΔE (kcal/mol)
1,C1-C2-C3-N4 178°; C2-C3-N4-H28 -56°; C1-C2-C5-C6 -120°; C7-C8-O9-C10 59°; C8-O9-C10-O11 0°; hydrogen bond O19-H···O11 1.96 Å,0.00
2,C1-C2-C3-N4 61°; C2-C3-N4-H28 60°; C1-C2-C5-C6 22°; C7-C8-O9-C10 -98°; C8-O9-C10-O11 2°; hydrogen bond O19-H···O11 1.95 Å,1.49
3,C1-C2-C3-N4 -54°; C2-C3-N4-H28 -166°; C1-C2-C5-C6 62°; C7-C8-O9-C10 -113°; C8-O9-C10-O11 1°; hydrogen bond O19-H···O11 1.96 Å,1.61
4,C1-C2-C3-N4 176°; C2-C3-N4-H28 -172°; C1-C2-C5-C6 -123°; C7-C8-O9-C10 -121°; C8-O9-C10-O11 -4°,3.10
5,C1-C2-C3-N4 177°; C2-C3-N4-H28 -172°; C1-C2-C5-C6 -125°; C7-C8-O9-C10 -113°; C8-O9-C10-O11 2°; hydrogen bond O19-H···O11 2.15 Å,4.03

C[C@H](CN)c1ccc(OC(=O)[C@@]2(C(F)(F)F)C[C@H]2O)cn1:

conformer,shape,ΔE (kcal/mol)
1,C1-C2-C3-N4 176°; C2-C3-N4-H28 -172°; C1-C2-C5-C6 -126°; C7-C8-O9-C10 -118°; C8-O9-C10-O11 -2°; hydrogen bond O19-H···O11 1.95 Å,0.00
2,C1-C2-C3-N4 176°; C2-C3-N4-H28 -57°; C1-C2-C5-C6 52°; C7-C8-O9-C10 117°; C8-O9-C10-O11 0°; hydrogen bond O19-H···O11 1.97 Å,1.06
3,C1-C2-C3-N4 179°; C2-C3-N4-H28 63°; C1-C2-C5-C6 -114°; C7-C8-O9-C10 -85°; C8-O9-C10-O11 -2°,4.39
4,C1-C2-C3-N4 174°; C2-C3-N4-H28 -75°; C1-C2-C5-C6 -123°; C7-C8-O9-C10 -64°; C8-O9-C10-O11 -2°; hydrogen bond O19-H···O11 2.26 Å,5.02
5,C1-C2-C3-N4 62°; C2-C3-N4-H28 55°; C1-C2-C5-C6 -126°; C7-C8-O9-C10 -115°; C8-O9-C10-O11 0°,5.30

C[C@H](CN)c1nc(NCS(=O)(=O)Nc2ncco2)c(C(F)(F)F)s1:

conformer,shape,ΔE (kcal/mol)
1,C1-C2-C3-N4 -61°; C2-C3-N4-H31 154°; C1-C2-C5-N6 -161°; N6-C7-N8-C9 -15°; C7-N8-C9-S10 -88°; hydrogen bond N4-H···N15 2.16 Å,0.00
2,C1-C2-C3-N4 66°; C2-C3-N4-H31 -73°; C1-C2-C5-N6 -107°; N6-C7-N8-C9 -24°; C7-N8-C9-S10 -83°,2.53
3,C1-C2-C3-N4 167°; C2-C3-N4-H31 59°; C1-C2-C5-N6 -156°; N6-C7-N8-C9 -25°; C7-N8-C9-S10 -80°,3.23
4,C1-C2-C3-N4 172°; C2-C3-N4-H31 -174°; C1-C2-C5-N6 -89°; N6-C7-N8-C9 34°; C7-N8-C9-S10 69°,5.09
5,C1-C2-C3-N4 177°; C2-C3-N4-H31 76°; C1-C2-C5-N6 98°; N6-C7-N8-C9 -4°; C7-N8-C9-S10 -78°; hydrogen bond N13-H···N6 1.94 Å,5.98